Computed bond lengths and angles (gas phase, atoms numbered as in the SMILES, hydrogens last)

**C#Cc1ccncc1OCC**

bond: length (Å)
- C1#C2: 1.206
- C2-C3: 1.427
- C3:C4: 1.392
- C4:C5: 1.388
- C5:N6: 1.332
- N6:C7: 1.336
- C7:C8: 1.395
- C8-O9: 1.349
- O9-C10: 1.425
- C10-C11: 1.507
- C8:C3: 1.404

angle: value (degrees)
- C1-C2-C3: 179.1
- C2-C3-C4: 121.4
- C2-C3-C8: 120.8
- C4-C3-C8: 117.8
- C3-C4-C5: 119.4
- C4-C5-N6: 123.1
- C5-N6-C7: 117.9
- N6-C7-C8: 123.4
- C7-C8-O9: 124.9
- C7-C8-C3: 118.4
- O9-C8-C3: 116.8
- C8-O9-C10: 117.5
- O9-C10-C11: 107.1

**C#Cc1ccnnc1/N=C/[C@@H]1CN[C@H]2C[C@@H](NO)C[C@@H]2C1**

bond: length (Å)
- C1#C2: 1.206
- C2-C3: 1.425
- C3:C4: 1.381
- C4:C5: 1.393
- C5:N6: 1.328
- N6:N7: 1.333
- N7:C8: 1.331
- C8-N9: 1.399
- N9=C10: 1.275
- C10-C11: 1.491
- C11-C12: 1.524
- C12-N13: 1.464
- N13-C14: 1.451
- C14-C15: 1.522
- C15-C16: 1.548
- C16-N17: 1.463
- N17-O18: 1.440
- C16-C19: 1.540
- C19-C20: 1.521
- C20-C21: 1.515
- C8:C3: 1.412
- C21-C11: 1.541
- C20-C14: 1.521

angle: value (degrees)
- C1-C2-C3: 178.8
- C2-C3-C4: 122.4
- C2-C3-C8: 121.5
- C4-C3-C8: 116.1
- C3-C4-C5: 117.7
- C4-C5-N6: 123.6
- C5-N6-N7: 119.2
- N6-N7-C8: 120.3
- N7-C8-N9: 118.1
- N7-C8-C3: 123.0
- N9-C8-C3: 118.8
- C8-N9-C10: 117.1
- N9-C10-C11: 122.2
- C10-C11-C12: 112.6

**C#Cc1ccnnc1/N=C\[C@@H]1CN[C@@H]2C[C@H](NO)C[C@@H]2C1**

bond: length (Å)
- C1#C2: 1.206
- C2-C3: 1.425
- C3:C4: 1.380
- C4:C5: 1.393
- C5:N6: 1.327
- N6:N7: 1.334
- N7:C8: 1.331
- C8-N9: 1.396
- N9=C10: 1.273
- C10-C11: 1.509
- C11-C12: 1.524
- C12-N13: 1.458
- N13-C14: 1.464
- C14-C15: 1.521
- C15-C16: 1.540
- C16-N17: 1.464
- N17-O18: 1.444
- C16-C19: 1.543
- C19-C20: 1.539
- C20-C21: 1.526
- C8:C3: 1.414
- C21-C11: 1.540
- C20-C14: 1.531

angle: value (degrees)
- C1-C2-C3: 179.0
- C2-C3-C4: 122.8
- C2-C3-C8: 121.0
- C4-C3-C8: 116.2
- C3-C4-C5: 117.7
- C4-C5-N6: 123.5
- C5-N6-N7: 119.4
- N6-N7-C8: 120.1
- N7-C8-N9: 117.6
- N7-C8-C3: 123.1
- N9-C8-C3: 119.1
- C8-N9-C10: 121.0
- N9-C10-C11: 127.3
- C10-C11-C12: 109.9

**C#Cc1ccsn1**

bond: length (Å)
- C1#C2: 1.206
- C2-C3: 1.428
- C3:C4: 1.422
- C4:C5: 1.366
- C5:S6: 1.698
- S6:N7: 1.637
- N7:C3: 1.327

angle: value (degrees)
- C1-C2-C3: 178.2
- C2-C3-C4: 123.9
- C2-C3-N7: 120.0
- C4-C3-N7: 116.1
- C3-C4-C5: 110.1
- C4-C5-S6: 108.9
- C5-S6-N7: 95.9
- S6-N7-C3: 109.0

**C#Cc1cn(CC[C@@]23CCCC[C@@H]2OCOCCC3)c([N+](=O)[O-])n1**

bond: length (Å)
- C1#C2: 1.206
- C2-C3: 1.421
- C3:C4: 1.380
- C4:N5: 1.363
- N5-C6: 1.466
- C6-C7: 1.522
- C7-C8: 1.539
- C8-C9: 1.537
- C9-C10: 1.524
- C10-C11: 1.524
- C11-C12: 1.523
- C12-C13: 1.526
- C13-O14: 1.431
- O14-C15: 1.401
- C15-O16: 1.393
- O16-C17: 1.425
- C17-C18: 1.526
- C18-C19: 1.533
- N5:C20: 1.364
- C20-N21: 1.444
- N21=O22: 1.213
- N21-O23: 1.232
- C20:N24: 1.306
- N24:C3: 1.368
- C13-C8: 1.537
- C19-C8: 1.541

angle: value (degrees)
- C1-C2-C3: 178.8
- C2-C3-C4: 127.1
- C2-C3-N24: 122.9
- C4-C3-N24: 109.9
- C3-C4-N5: 106.9
- C4-N5-C6: 123.5
- C4-N5-C20: 104.8
- C6-N5-C20: 131.6
- N5-C6-C7: 110.9
- C6-C7-C8: 114.4
- C7-C8-C9: 112.1
- C7-C8-C13: 107.5
- C7-C8-C19: 110.0
- C9-C8-C13: 109.1

**C#Cc1cn(CC[C@@]23CCCC[C@H]2OCOCCC3)c([N+](=O)[O-])n1**

bond: length (Å)
- C1#C2: 1.206
- C2-C3: 1.421
- C3:C4: 1.376
- C4:N5: 1.368
- N5-C6: 1.467
- C6-C7: 1.532
- C7-C8: 1.543
- C8-C9: 1.540
- C9-C10: 1.530
- C10-C11: 1.527
- C11-C12: 1.528
- C12-C13: 1.518
- C13-O14: 1.426
- O14-C15: 1.409
- C15-O16: 1.394
- O16-C17: 1.424
- C17-C18: 1.529
- C18-C19: 1.532
- N5:C20: 1.359
- C20-N21: 1.445
- N21=O22: 1.215
- N21-O23: 1.228
- C20:N24: 1.304
- N24:C3: 1.373
- C13-C8: 1.526
- C19-C8: 1.542

angle: value (degrees)
- C1-C2-C3: 179.0
- C2-C3-C4: 127.2
- C2-C3-N24: 122.8
- C4-C3-N24: 110.0
- C3-C4-N5: 106.8
- C4-N5-C6: 123.8
- C4-N5-C20: 104.7
- C6-N5-C20: 131.3
- N5-C6-C7: 113.0
- C6-C7-C8: 118.8
- C7-C8-C9: 107.8
- C7-C8-C13: 115.2
- C7-C8-C19: 107.1
- C9-C8-C13: 106.2